# Conformers of CCO[C@H]1[C@H](C)[C@H]1[C@@H](C)O (calculated, isolated molecules, atoms numbered as in the SMILES, hydrogens last, from a machine-learned potential, ±0.4 kJ/mol)

conformer	shape	energy above the lowest (kJ/mol)
1	C1-C2-O3-C4 -178°; C2-O3-C4-C5 80°; C5-C7-C8-C9 -88°; C7-C8-O10-H26 51°; hydrogen bond O10-H···O3 1.94 Å	0.0
2	C1-C2-O3-C4 175°; C2-O3-C4-C5 -159°; C5-C7-C8-C9 -90°; C7-C8-O10-H26 44°; hydrogen bond O10-H···O3 1.94 Å	2.8
3	C1-C2-O3-C4 70°; C2-O3-C4-C5 74°; C5-C7-C8-C9 -88°; C7-C8-O10-H26 51°; hydrogen bond O10-H···O3 1.94 Å	4.2
4	C1-C2-O3-C4 -179°; C2-O3-C4-C5 82°; C5-C7-C8-C9 157°; C7-C8-O10-H26 53°	6.3
5	C1-C2-O3-C4 -179°; C2-O3-C4-C5 82°; C5-C7-C8-C9 3°; C7-C8-O10-H26 -58°; hydrogen bond O10-H···O3 2.14 Å	9.2